# Conformers, computed (isolated molecules, atoms numbered as in the SMILES, hydrogens last, machine-learned potential, ±0.4 kJ/mol)

## CCOc1nnn(CN[C@@H]2CC[C@@H]3SCC[C@H](Cl)[C@]32N)n1

conformer: shape, relative energy (kJ/mol)
- 1: C1-C2-O3-C4 -180°; C2-O3-C4-N5 0°; N6-N7-C8-N9 106°; N7-C8-N9-C10 -55°; C8-N9-C10-C11 -62°; C12 on C13 equatorial; Cl18 on C17 equatorial; N20 on C19 axial; C10 on C19 equatorial, 0.00
- 2: C1-C2-O3-C4 79°; C2-O3-C4-N5 -179°; N6-N7-C8-N9 -100°; N7-C8-N9-C10 57°; C8-N9-C10-C11 -89°; C12 on C13 equatorial; Cl18 on C17 equatorial; N20 on C19 axial; C10 on C19 equatorial, 1.38
- 3: C1-C2-O3-C4 178°; C2-O3-C4-N5 1°; N6-N7-C8-N9 87°; N7-C8-N9-C10 62°; C8-N9-C10-C11 -119°; C12 on C13 equatorial; Cl18 on C17 equatorial; N20 on C19 axial; C10 on C19 equatorial, 1.53
- 4: C1-C2-O3-C4 79°; C2-O3-C4-N5 2°; N6-N7-C8-N9 80°; N7-C8-N9-C10 57°; C8-N9-C10-C11 -88°; C12 on C13 equatorial; Cl18 on C17 equatorial; N20 on C19 axial; C10 on C19 equatorial, 2.06
- 5: C1-C2-O3-C4 -178°; C2-O3-C4-N5 -2°; N6-N7-C8-N9 87°; N7-C8-N9-C10 -87°; C8-N9-C10-C11 -98°; C12 on C13 equatorial; Cl18 on C17 equatorial; N20 on C19 axial; C10 on C19 equatorial, 10.15

## CCOc1nnnc(C(=O)c2nnc(CS)o2)c1[C@@H](C)NO

- 1: C1-C2-O3-C4 178°; C2-O3-C4-N5 1°; N7-C8-C9-O10 126°; C8-C9-C11-N12 -21°; N13-C14-C15-S16 101°, 0.00
- 2: C1-C2-O3-C4 -179°; C2-O3-C4-N5 -1°; N7-C8-C9-O10 121°; C8-C9-C11-N12 -22°; N13-C14-C15-S16 -114°; hydrogen bond N21-H···O10 2.22 Å, 2.59
- 3: C1-C2-O3-C4 180°; C2-O3-C4-N5 1°; N7-C8-C9-O10 -67°; C8-C9-C11-N12 2°; N13-C14-C15-S16 100°, 3.92
- 4: C1-C2-O3-C4 80°; C2-O3-C4-N5 3°; N7-C8-C9-O10 97°; C8-C9-C11-N12 -13°; N13-C14-C15-S16 -111°, 6.17
- 5: C1-C2-O3-C4 79°; C2-O3-C4-N5 5°; N7-C8-C9-O10 136°; C8-C9-C11-N12 155°; N13-C14-C15-S16 -118°, 6.88

## CCOc1nnnc(CN)c1Cc1ccc(C(=O)OC)nc1

- 1: C1-C2-O3-C4 176°; C2-O3-C4-N5 4°; N7-C8-C9-N10 -104°; C8-C9-N10-H30 65°; C8-C11-C12-C13 -116°, 0.00
- 2: C1-C2-O3-C4 -81°; C2-O3-C4-N5 -2°; N7-C8-C9-N10 -110°; C8-C9-N10-H30 -177°; C8-C11-C12-C13 82°, 1.20
- 3: C1-C2-O3-C4 -78°; C2-O3-C4-N5 -8°; N7-C8-C9-N10 92°; C8-C9-N10-H30 -64°; C8-C11-C12-C13 110°, 2.77
- 4: C1-C2-O3-C4 -82°; C2-O3-C4-N5 0°; N7-C8-C9-N10 110°; C8-C9-N10-H30 178°; C8-C11-C12-C13 -103°, 5.04
- 5: C1-C2-O3-C4 -80°; C2-O3-C4-N5 -6°; N7-C8-C9-N10 -2°; C8-C9-N10-H30 -59°; C8-C11-C12-C13 108°, 5.99

## CCOc1nnnc(CN)c1O

- 1: C1-C2-O3-C4 179°; C2-O3-C4-N5 0°; N7-C8-C9-N10 144°; C8-C9-N10-H20 -73°; C8-C11-O12-H22 14°; hydrogen bond O12-H···N10 1.83 Å, 0.00
- 2: C1-C2-O3-C4 -82°; C2-O3-C4-N5 -1°; N7-C8-C9-N10 145°; C8-C9-N10-H20 -74°; C8-C11-O12-H22 14°; hydrogen bond O12-H···N10 1.83 Å, 1.53
- 3: C1-C2-O3-C4 179°; C2-O3-C4-N5 1°; N7-C8-C9-N10 -29°; C8-C9-N10-H20 -66°; C8-C11-O12-H22 -179°, 12.75
- 4: C1-C2-O3-C4 80°; C2-O3-C4-N5 1°; N7-C8-C9-N10 -48°; C8-C9-N10-H20 51°; C8-C11-O12-H22 -180°, 13.49

## CCOc1nnnc2c1CCCC2

- 1: C1-C2-O3-C4 -179°; C2-O3-C4-N5 0°, 0.00
- 2: C1-C2-O3-C4 80°; C2-O3-C4-N5 1°, 1.21

## CCOc1nnnc2csc(/C=C/[C@@]34C[C@@H](N)N[C@@H]3CSCN4)c12

- 1: C1-C2-O3-C4 82°; C2-O3-C4-N5 1°; S10-C11-C12-C13 14°; C12-C13-C14-C15 114°; C15-C16-N17-H36 65°; C13 on C14 axial; C15 on C14 equatorial; N18 on C19 axial, 0.00
- 2: C1-C2-O3-C4 -179°; C2-O3-C4-N5 0°; S10-C11-C12-C13 0°; C12-C13-C14-C15 9°; C15-C16-N17-H36 66°; C13 on C14 axial; C15 on C14 equatorial; N18 on C19 axial, 2.56
- 3: C1-C2-O3-C4 81°; C2-O3-C4-N5 2°; S10-C11-C12-C13 -22°; C12-C13-C14-C15 -118°; C15-C16-N17-H36 179°; C13 on C14 axial; C15 on C14 equatorial; N18 on C19 axial, 3.49
- 4: C1-C2-O3-C4 178°; C2-O3-C4-N5 2°; S10-C11-C12-C13 -28°; C12-C13-C14-C15 -125°; C15-C16-N17-H36 177°; C13 on C14 axial; C15 on C14 equatorial; N18 on C19 axial, 4.61
- 5: C1-C2-O3-C4 177°; C2-O3-C4-N5 0°; S10-C11-C12-C13 -12°; C12-C13-C14-C15 -61°; C15-C16-N17-H36 -65°; C13 on C14 axial; C15 on C14 equatorial; N18 on C19 axial, 5.24